## Conformers of CN([C@@H](F)C(=O)OCS)[C@]1(CO)CCC[C@@H](O)[C@@H]1Cl, computed (gas phase, atoms numbered as in the SMILES, hydrogens last, ±0.1 kcal/mol)

conformer: shape | ΔE (kcal/mol)
1: C1-N2-C3-F4 -65°; N2-C3-C5-O6 -113°; C3-C5-O7-C8 178°; C5-O7-C8-S9 -77°; O7-C8-S9-H26 79°; N2 on C10 equatorial; C11 on C10 axial; O17 on C16 axial; Cl19 on C18 axial; hydrogen bond O12-H···O17 1.86 Å | 0.00
2: C1-N2-C3-F4 -58°; N2-C3-C5-O6 52°; C3-C5-O7-C8 -177°; C5-O7-C8-S9 -176°; O7-C8-S9-H26 -74°; N2 on C10 axial; C11 on C10 equatorial; O17 on C16 equatorial; Cl19 on C18 equatorial; hydrogen bond O12-H···N2 2.26 Å | 1.43
3: C1-N2-C3-F4 -59°; N2-C3-C5-O6 -120°; C3-C5-O7-C8 179°; C5-O7-C8-S9 176°; O7-C8-S9-H26 -179°; N2 on C10 axial; C11 on C10 equatorial; O17 on C16 equatorial; Cl19 on C18 equatorial | 2.12
4: C1-N2-C3-F4 142°; N2-C3-C5-O6 -120°; C3-C5-O7-C8 176°; C5-O7-C8-S9 82°; O7-C8-S9-H26 -77°; N2 on C10 axial; C11 on C10 equatorial; O17 on C16 equatorial; Cl19 on C18 equatorial | 3.18
5: C1-N2-C3-F4 -51°; N2-C3-C5-O6 49°; C3-C5-O7-C8 -176°; C5-O7-C8-S9 76°; O7-C8-S9-H26 -80°; hydrogen bond O12-H···O17 1.93 Å | 5.73